## Calculated enthalpies of isomers of C3H6N4O2 (isolated molecules, 298.15 K, from a machine-learned potential, ±1.7 kJ/mol)

| isomer | ΔH relative to the lowest isomer listed (kJ/mol) |
| --- | --- |
| OCCOc1nnn[nH]1 | 0 |
| COc1nnn(CO)n1 | 2 |
| CNCOc1nnno1 | 63 |